**Geometry of O=C1CC[C@@H](Cc2ccccc2)C[C@H]1CO, C14H18O2, computed (gas phase, Å, at the energy minimum)**

34
O=C1CC[C@@H](Cc2ccccc2)C[C@H]1CO
O 3.301 -1.475 -2.162
C 2.681 -0.828 -1.339
C 2.921 0.645 -1.130
C 1.609 1.430 -1.212
C 0.551 0.863 -0.271
C -0.747 1.672 -0.366
C -1.783 1.244 0.637
C -1.643 1.592 1.982
C -2.568 1.171 2.929
C -3.656 0.393 2.543
C -3.810 0.044 1.207
C -2.878 0.467 0.263
C 0.319 -0.614 -0.577
C 1.603 -1.444 -0.470
C 1.367 -2.904 -0.817
O 2.513 -3.704 -0.612
H 3.348 0.768 -0.131
H 3.652 0.987 -1.860
H 1.795 2.480 -0.982
H 1.228 1.392 -2.237
H 0.925 0.942 0.757
H -0.511 2.728 -0.217
H -1.150 1.574 -1.378
H -0.803 2.204 2.287
H -2.445 1.454 3.964
H -4.379 0.068 3.277
H -4.654 -0.555 0.897
H -3.005 0.195 -0.777
H -0.084 -0.704 -1.593
H -0.430 -1.028 0.099
H 1.966 -1.384 0.563
H 0.586 -3.305 -0.172
H 1.019 -2.977 -1.852
H 3.163 -3.392 -1.248

Rotational constants (GHz): 0.993, 0.267, 0.231